## Reaction thermochemistry, computed (isolated molecules, 298.15 K, from a machine-learned potential, ±3 kJ/mol)

| reaction | reaction enthalpy (kJ/mol) |
| --- | --- |
| COC(=O)COC(=O)NCC#N + methane, C = COC(=O)NCC#N + methyl acetate, COC(C)=O | 7.6 |
| COC(=O)COC(=O)NCC#N + chlorine, ClCl = COC(=O)COC(=O)NC(Cl)C#N + hydrogen chloride, Cl | -105.5 |
| COC(=O)COC(=O)NCC#N + water, O = COC(=O)COC(=O)O + N#CCN | 25.8 |
| COC(=O)COC(=O)NCC#N + chlorine, ClCl = COC(=O)C(Cl)OC(=O)NCC#N + hydrogen chloride, Cl | -102.8 |
| COC(=O)COC(=O)NCC(=O)O + chlorine, ClCl = O=C(O)CNC(=O)OCC(=O)OCCl + hydrogen chloride, Cl | -110.1 |
| COC(=O)COC(=O)NCC(=O)O + methane, C = CCOC(=O)NCC(=O)O + methyl formate, COC=O | 25.8 |
| COC(=O)COC(=O)NCC(=O)O + methane, C = acetic acid, CC(=O)O + CNC(=O)OCC(=O)OC | 11.9 |
| COC(=O)COC(=O)NCC(=O)O + water, O = methanol, CO + O=C(O)CNC(=O)OCC(=O)O | 21.7 |
| COC(=O)COC(=O)NCC(C)=O + chlorine, ClCl = COC(=O)C(Cl)OC(=O)NCC(C)=O + hydrogen chloride, Cl | -108.2 |
| COC(=O)COC(=O)NCC(C)=O + methylamine, CN = CN=C(C)CNC(=O)OCC(=O)OC + water, O | -0.3 |
| COC(=O)COC(=O)NCC(C)=O + chlorine, ClCl = COC(=O)COC(=O)NC(Cl)C(C)=O + hydrogen chloride, Cl | -120.1 |
| COC(=O)COC(=O)NCC(C)=O + water, O = COC(=O)COC(=O)NCC(C)(O)O | -31.8 |
| COC(=O)COC(=O)NCC(F)(F)F + water, O = COC(=O)COC(=O)O + NCC(F)(F)F | 27.6 |
| COC(=O)COC(=O)NCC(F)(F)F + chlorine, ClCl = COC(=O)C(Cl)OC(=O)NCC(F)(F)F + hydrogen chloride, Cl | -103.6 |
| COC(=O)COC(=O)NCC(F)(F)F + water, O = methanol, CO + O=C(O)COC(=O)NCC(F)(F)F | 21.9 |
| COC(=O)COC(=O)NCC(F)(F)F + methane, C = CCOC(=O)NCC(F)(F)F + methyl formate, COC=O | 24.9 |